# Bonds broken and formed (computed, isolated molecules, 298.15 K, bond dissociation enthalpies in kcal/mol, ±0.5 kcal/mol)

C=C(C1CC1)N(C)C + CCl -> C + CN(C)C(=CCl)C1CC1
Broken: H-C in C=C(C1CC1)N(C)C 113.6, C-Cl in CCl 83.6
Formed: H-C in C 104.7, C-Cl in CN(C)C(=CCl)C1CC1 96.0
ΔH = 197.2 - 200.7 = -3.5 kcal/mol